Reaction enthalpies from bond strengths (calculated, gas phase, 298.15 K, bond dissociation enthalpies in kJ/mol, machine-learned potential, ±2 kJ/mol)

Brc1nccnn1 + ClCl (chlorine) -> Clc1cnc(Br)nn1 + Cl (hydrogen chloride): ΔH -115.2 kJ/mol
  broken: C-H in Brc1nccnn1 461.2, Cl-Cl in ClCl (chlorine) 242.0
  formed: C-Cl in Clc1cnc(Br)nn1 387.3, H-Cl in Cl (hydrogen chloride) 431.1

C=C(C)C1CNC1=O + O (water) -> O=C1NCC1O + C=CC (propene): ΔH 67.9 kJ/mol
  broken: C-C in C=C(C)C1CNC1=O 416.7, O-H in O (water) 496.4
  formed: C-O in O=C1NCC1O 394.8, C-H in C=CC (propene) 450.4

CC=C=CB(O)O + Cl (hydrogen chloride) -> OB(O)C=C=CCl + C (methane): ΔH 33.3 kJ/mol
  broken: C-C in CC=C=CB(O)O 331.4, Cl-H in Cl (hydrogen chloride) 431.1
  formed: C-Cl in OB(O)C=C=CCl 291.2, C-H in C (methane) 438.0

CC(C)Oc1ncns1 + O (water) -> CC(C)OO + c1ncsn1: ΔH 286.8 kJ/mol
  broken: O-C in CC(C)Oc1ncns1 452.6, O-H in O (water) 496.4
  formed: O-O in CC(C)OO 189.9, C-H in c1ncsn1 472.3